One bond to hydrogen stretched or pressed: calculated positions (Å) and forces (kcal/mol/Å, ±0.2); atoms in the order of the SMILES, hydrogens last

molecule	bond	relaxed length (Å)	length (Å)	force on H, away from its neighbour (kcal/mol/Å)	energy above the relaxed shape (kcal/mol)
C=CC[C@H](Cc1ccc(C)cc1)C(=O)O	C12–H30	1.083	1.300	-96.0	12.7
COC(=O)CC(=O)/C=C/CCl	C10–H20	1.085	1.301	-92.5	12.3
N[C@H](Cc1ccccc1)C(=O)NCCl	C2–H17	1.091	0.960	145.6	8.4
C(=N/CC1CCC1)/c1ccccc1	C7–H22	1.089	1.306	-89.7	12.0
C#C/C=C\c1cccc(C=C)c1	C7–H17	1.081	0.950	154.9	8.9
N#CC/N=C\C=C/c1ccc(N)cc1	C10–H21	1.082	1.406	-108.9	23.9

C=CC[C@H](Cc1ccc(C)cc1)C(=O)O

Positions:
C1 -3.786 -0.593 3.165
C2 -2.479 -0.842 3.101
C3 -1.451 0.182 2.734
C4 -0.760 -0.129 1.398
C5 0.324 0.913 1.091
C6 1.049 0.633 -0.197
C7 2.107 -0.275 -0.236
C8 2.755 -0.565 -1.430
C9 2.365 0.042 -2.623
C10 3.046 -0.295 -3.920
C11 1.311 0.952 -2.582
C12 0.661 1.244 -1.388
C13 -1.796 -0.112 0.301
O14 -2.424 0.863 -0.028
O15 -1.963 -1.313 -0.279
H16 -4.495 -1.367 3.418
H17 -4.176 0.397 2.964
H18 -2.118 -1.846 3.294
H19 -1.916 1.167 2.662
H20 -0.679 0.233 3.504
H21 -0.314 -1.123 1.431
H22 1.029 0.919 1.923
H23 -0.150 1.894 1.049
H24 2.433 -0.754 0.679
H25 3.579 -1.266 -1.434
H26 4.082 -0.586 -3.756
H27 2.544 -1.127 -4.416
H28 3.032 0.553 -4.602
H29 0.996 1.444 -3.494
H30 -0.322 2.094 -1.376
H31 -2.647 -1.197 -0.952

Forces:
C1 -0.1 0.2 0.0
C2 -0.1 0.4 -0.1
C3 -0.1 -0.3 -0.5
C4 -0.1 0.3 0.4
C5 -0.2 -0.4 0.1
C6 -4.4 4.0 1.6
C7 0.2 0.3 -1.5
C8 0.0 -0.3 0.3
C9 0.1 -0.3 0.7
C10 0.0 0.3 0.3
C11 -4.5 3.8 -0.8
C12 -63.8 56.1 -0.7
C13 -1.1 0.8 -0.8
O14 0.1 -0.7 0.7
O15 0.6 -0.2 0.5
H16 -0.1 -0.2 0.0
H17 0.2 -0.1 0.0
H18 0.1 -0.2 0.1
H19 0.1 0.0 0.0
H20 0.3 0.0 0.2
H21 0.1 -0.3 0.1
H22 0.3 -0.1 0.4
H23 0.2 0.0 -0.4
H24 -0.3 0.2 0.2
H25 0.2 -0.2 -0.1
H26 -0.1 0.1 0.0
H27 -0.1 0.0 -0.2
H28 0.0 -0.1 0.0
H29 0.4 -0.3 0.3
H30 72.4 -63.0 -0.5
H31 -0.3 0.3 -0.4

COC(=O)CC(=O)/C=C/CCl

Positions:
C1 -0.064 -2.357 1.708
O2 0.838 -1.521 0.969
C3 0.849 -0.240 1.352
O4 0.198 0.198 2.264
C5 1.783 0.569 0.482
C6 1.557 0.338 -1.003
O7 2.459 -0.049 -1.716
C8 0.219 0.603 -1.575
C9 -0.796 1.153 -0.901
C10 -2.127 1.398 -1.518
Cl11 -3.365 0.409 -0.680
H12 -1.077 -1.974 1.625
H13 0.225 -2.389 2.754
H14 0.016 -3.338 1.255
H15 2.809 0.278 0.695
H16 1.646 1.618 0.735
H17 0.112 0.321 -2.616
H18 -0.698 1.430 0.142
H19 -2.440 2.433 -1.406
H20 -2.149 1.062 -2.775

Forces:
C1 0.0 0.1 -0.1
O2 -0.3 -0.6 -0.1
C3 1.0 0.3 -0.7
O4 -0.5 0.4 0.6
C5 -0.6 -0.5 0.3
C6 1.1 -0.1 0.2
O7 -0.4 0.1 0.1
C8 0.2 0.3 0.8
C9 0.1 -2.3 -5.7
C10 -3.3 -23.9 -78.0
Cl11 1.7 1.3 -2.0
H12 -0.1 0.0 0.0
H13 0.1 0.1 0.1
H14 0.2 -0.1 0.0
H15 0.0 0.1 -0.1
H16 0.0 0.1 0.0
H17 -0.4 0.1 0.1
H18 -0.9 0.3 -0.2
H19 -0.6 -1.2 -4.3
H20 2.7 25.4 88.9

N[C@H](Cc1ccccc1)C(=O)NCCl

Positions:
N1 1.892 -0.303 -1.068
C2 1.175 -1.315 -0.299
C3 -0.240 -1.643 -0.807
C4 -1.112 -0.420 -0.896
C5 -1.238 0.278 -2.098
C6 -2.001 1.440 -2.174
C7 -2.653 1.918 -1.045
C8 -2.543 1.225 0.157
C9 -1.779 0.066 0.232
C10 1.120 -0.949 1.185
O11 0.445 -1.580 1.976
N12 1.883 0.121 1.538
C13 2.045 0.482 2.893
Cl14 3.482 -0.306 3.658
H15 2.288 -0.710 -1.903
H16 1.251 0.425 -1.366
H17 1.694 -2.122 -0.325
H18 -0.148 -2.101 -1.793
H19 -0.678 -2.375 -0.130
H20 -0.747 -0.100 -2.986
H21 -2.088 1.965 -3.116
H22 -3.248 2.819 -1.101
H23 -3.057 1.585 1.036
H24 -1.694 -0.471 1.167
H25 2.487 0.487 0.819
H26 2.207 1.548 2.997
H27 1.183 0.149 3.457

Forces:
N1 -1.2 2.1 0.0
C2 -74.7 116.9 4.8
C3 -1.6 2.3 0.8
C4 -0.4 -0.8 -0.7
C5 0.0 0.1 0.2
C6 0.2 0.1 -0.8
C7 -0.4 0.1 0.9
C8 0.7 -0.6 -1.0
C9 -0.5 0.9 0.4
C10 -1.0 3.6 -0.1
O11 -0.2 -1.0 0.5
N12 -0.4 -0.6 0.9
C13 0.6 0.6 0.1
Cl14 -0.2 0.0 -0.2
H15 -0.1 -0.1 0.1
H16 0.7 -0.1 -0.2
H17 78.3 -122.6 -5.4
H18 0.3 -0.3 -0.4
H19 0.0 0.1 -0.1
H20 0.0 0.0 0.1
H21 0.0 -0.1 0.1
H22 0.1 -0.3 0.0
H23 -0.2 0.1 0.4
H24 -0.1 -0.1 -0.1
H25 0.1 0.2 -0.4
H26 0.1 -0.3 -0.1
H27 -0.2 -0.2 0.2

C(=N/CC1CCC1)/c1ccccc1

Positions:
C1 0.881 0.260 -1.292
N2 -0.168 -0.451 -1.174
C3 -0.565 -1.009 0.108
C4 -2.077 -1.091 0.199
C5 -2.916 0.172 -0.097
C6 -3.965 -0.742 -0.767
C7 -2.864 -1.815 -0.915
C8 1.900 0.641 -0.285
C9 2.371 -0.228 0.702
C10 3.350 0.189 1.596
C11 3.863 1.480 1.523
C12 3.411 2.349 0.534
C13 2.447 1.924 -0.370
H14 1.054 0.685 -2.281
H15 -0.152 -2.020 0.183
H16 -0.174 -0.429 0.951
H17 -2.348 -1.498 1.176
H18 -3.227 0.788 0.745
H19 -2.411 0.792 -0.837
H20 -4.445 -0.381 -1.674
H21 -4.731 -1.053 -0.058
H22 -3.191 -3.064 -0.718
H23 -2.342 -1.715 -1.864
H24 1.992 -1.238 0.757
H25 3.713 -0.495 2.350
H26 4.620 1.803 2.224
H27 3.814 3.348 0.465
H28 2.105 2.593 -1.150

Forces:
C1 -0.3 -0.2 0.7
N2 -0.2 0.0 -0.1
C3 0.5 -0.5 -0.3
C4 0.7 -3.6 1.6
C5 1.1 -1.0 -2.0
C6 -2.8 -2.8 0.1
C7 -20.9 -72.9 15.2
C8 -0.4 -0.6 0.2
C9 0.5 0.4 0.1
C10 -0.4 0.6 -0.3
C11 0.2 -0.4 0.2
C12 -0.4 -1.2 0.3
C13 0.3 1.0 -0.3
H14 0.1 0.1 -0.5
H15 -0.4 0.3 0.0
H16 -0.1 0.0 0.1
H17 0.0 0.4 -0.1
H18 -0.2 -0.5 0.1
H19 -0.3 0.0 0.4
H20 0.1 -0.5 -0.1
H21 0.1 0.5 0.0
H22 23.3 85.4 -14.8
H23 -0.8 -4.8 -0.2
H24 -0.1 -0.1 0.0
H25 0.1 0.0 0.1
H26 -0.3 -0.1 -0.3
H27 0.2 0.6 -0.1
H28 0.1 -0.3 0.1

C#C/C=C\c1cccc(C=C)c1

Positions:
C1 2.418 2.461 -0.964
C2 2.263 1.370 -1.460
C3 2.156 0.107 -2.106
C4 1.296 -0.894 -1.830
C5 0.246 -0.993 -0.818
C6 -0.480 -2.192 -0.752
C7 -1.484 -2.362 0.186
C8 -1.784 -1.336 1.075
C9 -1.082 -0.128 1.030
C10 -1.431 0.935 1.982
C11 -0.908 2.164 2.024
C12 -0.069 0.028 0.081
H13 2.545 3.417 -0.519
H14 2.859 -0.050 -2.913
H15 1.395 -1.776 -2.453
H16 -0.244 -2.989 -1.445
H17 -1.966 -3.180 0.224
H18 -2.566 -1.466 1.811
H19 -2.193 0.671 2.707
H20 -0.152 2.492 1.325
H21 -1.235 2.876 2.767
H22 0.483 0.953 0.042

Forces:
C1 0.2 0.9 0.4
C2 -0.2 -1.3 -0.6
C3 0.0 0.7 0.3
C4 0.3 -0.5 -0.3
C5 -0.1 -0.2 0.2
C6 1.4 3.1 0.2
C7 75.8 129.1 -5.4
C8 2.5 1.9 -1.4
C9 0.0 0.4 0.5
C10 -0.1 0.4 0.1
C11 -0.5 -0.3 0.2
C12 -0.2 -0.2 -0.2
H13 0.0 -0.1 0.0
H14 0.1 0.0 -0.2
H15 0.0 0.3 0.1
H16 -0.2 -0.3 0.1
H17 -78.7 -133.3 6.1
H18 -0.6 -0.3 0.3
H19 0.1 0.0 -0.1
H20 0.3 0.2 -0.2
H21 0.0 -0.2 0.0
H22 -0.1 -0.4 0.1

N#CC/N=C\C=C/c1ccc(N)cc1

Positions:
N1 -1.899 -4.249 -3.136
C2 -2.372 -3.242 -2.822
C3 -2.944 -1.957 -2.401
N4 -1.984 -0.862 -2.540
C5 -1.073 -0.766 -1.643
C6 -0.806 -1.676 -0.533
C7 -0.029 -1.379 0.529
C8 0.562 -0.089 0.878
C9 1.788 -0.067 1.555
C10 2.406 1.125 1.894
C11 1.801 2.347 1.587
N12 2.385 3.544 1.983
C13 0.557 2.337 0.950
C14 -0.048 1.140 0.603
H15 -3.306 -2.068 -1.376
H16 -3.798 -1.744 -3.038
H17 -0.393 0.074 -1.756
H18 -1.185 -2.688 -0.608
H19 0.201 -2.190 1.210
H20 2.271 -1.003 1.803
H21 3.643 1.109 2.563
H22 2.098 4.352 1.457
H23 3.381 3.509 2.112
H24 0.058 3.273 0.740
H25 -1.027 1.162 0.145

Forces:
N1 0.4 -1.2 -0.4
C2 -0.5 1.4 0.3
C3 0.6 -0.2 0.2
N4 -0.3 -0.2 0.0
C5 0.7 0.5 0.1
C6 0.0 -0.4 0.3
C7 0.4 -0.7 0.1
C8 -0.5 2.6 -0.4
C9 8.1 -1.6 4.3
C10 81.0 -3.8 43.8
C11 8.7 4.6 4.7
N12 -1.7 0.0 -0.9
C13 0.4 -2.7 -0.2
C14 -0.9 0.0 0.0
H15 -0.1 0.0 0.2
H16 -0.4 0.1 -0.4
H17 -0.3 -0.4 0.0
H18 0.1 0.4 0.0
H19 -0.1 0.0 0.0
H20 -0.5 0.2 -0.2
H21 -95.8 2.1 -51.8
H22 -0.2 0.0 -0.1
H23 0.4 -1.0 0.3
H24 0.4 0.1 0.4
H25 0.0 0.0 -0.1